Computed electron affinities of radicals (isolated molecules, 298.15 K, ±0.6 kcal/mol)

radical	anion	electron affinity (kcal/mol)
CCC1C[N]CC2(C(C)=O)CCC2(SC)C1	CCC1C[N-]CC2(C(C)=O)CCC2(SC)C1	31.4
[CH2]C(=O)C12CCC1(SC)CC(CC)CNC2	[CH2-]C(=O)C12CCC1(SC)CC(CC)CNC2	52.9